## Calculated reaction enthalpies from bond strengths (gas phase, 298.15 K, bond dissociation enthalpies in kJ/mol, from a machine-learned potential, ±2 kJ/mol)

CC(C)(C)CNCBr + C (methane) -> CCNCBr + CC(C)C (isobutane): ΔH 20.6 kJ/mol
  broken: C-C in CC(C)(C)CNCBr 340.7, C-H in C (methane) 438.0
  formed: C-C in CCNCBr 353.2, C-H in CC(C)C (isobutane) 404.9

NC=CC(=O)OCC1CC1 + Br (hydrogen bromide) -> BrC1CC1 (bromocyclopropane) + COC(=O)C=CN: ΔH 37.3 kJ/mol
  broken: C-C in NC=CC(=O)OCC1CC1 409.1, Br-H in Br (hydrogen bromide) 364.7
  formed: C-Br in BrC1CC1 (bromocyclopropane) 324.3, C-H in COC(=O)C=CN 412.2

COP(OC)OCN(C)C + S (hydrogen sulfide) -> COP(OC)OCS + CNC (dimethylamine): ΔH 28.7 kJ/mol
  broken: C-N in COP(OC)OCN(C)C 347.9, S-H in S (hydrogen sulfide) 380.5
  formed: C-S in COP(OC)OCS 307.1, N-H in CNC (dimethylamine) 392.6